Computed vibrations (isolated molecules, harmonic):

**CP(C)/C=C/C(=O)OCN, C6H12NO2P**

Harmonic vibrations (cm^-1): 32, 72, 78, 84, 122, 178, 197, 199, 217, 242, 267, 292, 349, 388, 401, 485, 675, 705, 717, 733, 789, 818, 838, 863, 897, 924, 935, 950, 970, 995, 1008, 1184, 1203, 1261, 1270, 1315, 1330, 1335, 1389, 1423, 1468, 1468, 1478, 1482, 1518, 1650, 1680, 1766, 3030, 3034, 3095, 3122, 3124, 3130, 3130, 3137, 3154, 3197, 3538, 3627
Zero-point energy: 112.9 kcal/mol
Entropy at 298.15 K (vibrations below 60 cm^-1 counted as 60): 468.1 J/(mol K)
Rotational constants (GHz): 3.002, 0.399, 0.368

**CP(C)/C=C/C(=O)OCOc1ccccc1, C12H15O3P**

Harmonic vibrations (cm^-1): 18, 22, 46, 48, 86, 98, 113, 158, 189, 197, 218, 220, 246, 264, 284, 327, 361, 400, 420, 475, 512, 546, 611, 636, 677, 700, 703, 727, 733, 766, 786, 798, 831, 837, 860, 884, 907, 924, 944, 970, 980, 998, 1005, 1016, 1029, 1046, 1100, 1108, 1168, 1171, 1187, 1197, 1250, 1275, 1315, 1320, 1330, 1333, 1355, 1361, 1449, 1468, 1468, 1478, 1483, 1492, 1511, 1535, 1640, 1648, 1653, 1794, 3031, 3034, 3087, 3122, 3125, 3130, 3132, 3139, 3176, 3185, 3192, 3200, 3207, 3213, 3222
Zero-point energy: 155.7 kcal/mol
Entropy at 298.15 K (vibrations below 60 cm^-1 counted as 60): 550.7 J/(mol K)
Rotational constants (GHz): 0.986, 0.172, 0.158

**CP(C)/C=C\C(=O)OCc1ccc(N)cc1, C12H16NO2P**

Harmonic vibrations (cm^-1): 12, 30, 41, 53, 101, 112, 124, 176, 188, 209, 211, 232, 251, 270, 288, 295, 355, 386, 400, 417, 424, 490, 534, 608, 613, 637, 652, 668, 697, 722, 738, 758, 788, 827, 831, 837, 850, 863, 889, 921, 935, 958, 971, 980, 993, 996, 1019, 1035, 1099, 1145, 1189, 1199, 1233, 1252, 1292, 1308, 1309, 1327, 1352, 1361, 1388, 1417, 1465, 1472, 1475, 1478, 1489, 1496, 1562, 1634, 1634, 1657, 1675, 1755, 3027, 3036, 3088, 3115, 3117, 3124, 3130, 3148, 3162, 3168, 3173, 3184, 3194, 3201, 3571, 3674
Zero-point energy: 163.2 kcal/mol
Entropy at 298.15 K (vibrations below 60 cm^-1 counted as 60): 552.8 J/(mol K)
Rotational constants (GHz): 0.979, 0.203, 0.181

**CP(C)/C=C/C(=O)OCc1ccncc1, C11H14NO2P**

Harmonic vibrations (cm^-1): 13, 26, 32, 73, 94, 116, 133, 188, 194, 205, 218, 246, 260, 275, 336, 360, 384, 385, 462, 513, 616, 678, 679, 706, 709, 732, 760, 786, 815, 832, 860, 870, 883, 895, 924, 938, 970, 984, 1005, 1006, 1009, 1010, 1039, 1094, 1110, 1188, 1239, 1253, 1253, 1265, 1305, 1315, 1330, 1334, 1374, 1408, 1446, 1468, 1468, 1478, 1482, 1497, 1532, 1613, 1649, 1650, 1772, 3031, 3034, 3090, 3122, 3125, 3130, 3132, 3138, 3152, 3172, 3178, 3192, 3201, 3212
Zero-point energy: 145.3 kcal/mol
Entropy at 298.15 K (vibrations below 60 cm^-1 counted as 60): 529.7 J/(mol K)
Rotational constants (GHz): 1.109, 0.201, 0.195